Geometry, computed (gas phase, Å, at the energy minimum)

44
C17H25NO
H 0.041 -0.412 -2.235
H 0.174 -0.112 0.004
H -1.070 0.044 2.413
H -2.642 2.647 2.614
C -2.048 0.125 -2.152
C 2.071 -3.089 -1.092
H 3.212 0.545 0.139
C 0.921 1.657 -0.958
C -0.610 0.394 -2.587
H 1.122 0.596 2.159
H -3.131 1.058 3.239
H 1.592 -1.850 2.531
C -0.055 1.750 -2.125
H 2.208 -3.433 -2.108
C -2.183 1.292 0.164
C -0.828 1.566 0.882
C 1.501 -3.930 -0.144
C 0.420 0.920 0.279
H -0.584 0.347 -3.677
H 0.472 2.230 -2.951
C -1.138 1.131 2.317
C 1.332 -3.479 1.163
H 0.896 -4.130 1.908
H 1.230 2.657 -0.642
H -0.667 2.649 0.898
C 1.726 -2.194 1.511
C 2.647 0.083 0.947
H 3.297 0.077 1.823
H -0.881 2.420 -1.877
H -2.684 0.918 -2.558
C -2.327 0.010 -0.655
O -3.167 1.209 1.213
H -2.382 -0.803 -2.622
C 2.292 -1.336 0.566
C -2.580 1.565 2.450
H 1.819 1.153 -1.321
N 1.497 0.930 1.281
H -1.740 -0.797 -0.210
H 1.194 -4.929 -0.418
H -3.373 -0.277 -0.539
H -2.450 2.144 -0.466
C 2.461 -1.800 -0.736
H 2.898 -1.146 -1.480
H -0.488 1.600 3.053

Structure: c1ccc(CN[C@@H]2CCCCC[C@H]3OCC[C@@H]23)cc1

44
C17H25NO
H 2.793 3.245 -0.925
H -1.818 0.990 -2.670
H 0.189 -1.758 -1.933
H 1.784 1.646 0.605
H -1.290 -2.661 -1.929
H 1.233 3.531 -1.722
H -1.685 -1.638 0.053
C -0.534 -0.153 5.102
C 0.191 1.150 -0.814
H 0.004 -2.631 1.032
H -0.825 -1.512 -4.096
H -1.648 0.778 -4.384
H 0.796 0.674 -4.219
H 0.146 2.149 -3.533
H -0.722 1.683 -1.089
H 1.420 0.738 5.152
H 1.387 -0.176 -2.060
O 2.145 1.697 -2.074
C 1.851 2.783 -1.211
C -0.985 -1.552 3.194
C 1.085 2.148 -0.066
C -1.329 -0.909 -0.678
H -2.185 -0.259 -0.876
C 0.994 0.836 -2.097
C -0.237 -0.070 0.004
C 0.731 -1.887 1.361
C 0.210 1.067 -3.385
C 1.145 -0.473 3.405
H 1.717 -0.328 0.521
H 1.679 -2.410 1.491
H -1.661 -2.196 2.644
H -0.849 0.290 6.036
H -0.678 0.322 0.933
C -1.205 0.495 -3.426
C 0.287 -1.306 2.685
C -1.353 -1.017 -3.276
C 0.741 0.100 4.604
C -1.397 -0.982 4.396
C -0.893 -1.645 -1.954
H 0.506 2.860 0.521
H 2.141 -0.276 3.025
H -2.388 -1.183 4.777
N 0.923 -0.911 0.291
H -2.412 -1.250 -3.414

Structure: c1ccc(CN[C@@H]2CCCCC[C@H]3OCC[C@H]23)cc1

54
C17H32ClN2OP
C 1.001 3.003 3.326
H 1.234 0.604 -2.947
Cl 1.090 1.968 5.962
C -0.963 -0.997 -0.683
C 0.469 -1.508 -0.539
O -1.707 -1.509 -1.768
H 2.678 0.055 -2.066
H -0.978 -4.129 -4.304
C -3.404 -2.981 -2.513
C -1.182 1.039 1.989
H 2.342 0.213 3.216
H 0.534 -2.515 -0.128
H 2.741 1.528 -3.023
H 0.900 -0.704 1.407
H -0.189 2.733 -2.334
H 0.152 3.856 -1.002
H -0.992 -0.005 2.237
H -4.025 -2.089 -2.529
H -1.512 -1.192 0.248
N 3.183 2.441 4.294
H -2.460 -2.975 -0.530
C 1.806 2.106 4.273
C -0.767 0.500 -0.882
H -1.255 -4.787 -1.484
C -1.752 -4.210 -3.544
C 0.010 1.678 1.276
C -2.204 -2.830 -1.583
H 0.931 -1.511 -1.529
C 1.512 0.900 3.372
C 1.179 1.913 2.240
H 3.337 3.330 4.750
H -1.397 1.559 2.922
C -1.234 -3.898 -2.115
C 0.602 3.193 -1.740
H -0.217 -3.516 -2.122
N -2.844 -3.271 -3.831
H -4.011 -3.832 -2.194
H -0.313 2.675 0.949
H -0.556 0.637 -1.944
H -2.084 1.078 1.381
H -2.440 -2.411 -4.180
C 2.104 0.928 -2.373
H -2.151 -5.224 -3.584
H 0.637 0.362 3.725
C 0.439 0.900 -0.001
P 1.689 1.963 -0.912
H 2.087 2.125 1.680
H 1.420 3.988 3.129
H -0.032 3.092 3.656
H -1.665 1.075 -0.665
H 3.724 1.736 4.775
C 1.112 -0.459 0.366
H 2.200 -0.427 0.273
H 1.220 3.804 -2.397

Structure: C[C@@H]([C@H]1C[C@@](N)(Cl)C1)[C@@]1(P(C)C)CC[C@H](O[C@@H]2CCNC2)C1

54
C17H32ClN2OP
C 0.156 -0.962 -1.300
C 2.488 -3.412 0.624
O 1.129 -1.540 1.481
H 2.713 -1.746 3.180
C -2.859 3.270 -1.421
C 3.904 -3.226 1.177
H -2.926 -0.378 -0.610
C 1.589 -2.857 1.743
H 1.239 -1.082 -1.349
C 2.527 -2.800 2.973
C -2.971 2.289 0.506
H 0.031 0.629 1.559
H -3.352 5.567 0.013
H -2.620 2.370 1.532
H 2.846 -0.184 -0.496
H 2.095 -3.252 3.863
H 2.452 0.549 1.062
H 4.238 -2.199 1.018
H -3.432 4.823 1.474
H -1.055 2.904 -0.293
H -1.486 -2.161 -0.540
C -0.209 0.394 -0.644
P 1.187 1.652 -0.707
H -2.417 4.126 -1.926
H 2.313 -2.896 -0.318
C -3.572 3.565 -0.096
C -0.415 -2.036 -0.374
C -0.212 -1.450 1.021
C 2.619 0.756 0.008
H 2.583 2.150 -2.606
H 0.726 -3.505 1.923
C -1.443 1.050 -1.336
N 3.789 -3.450 2.619
H 2.291 -4.476 0.475
H -1.112 1.364 -2.333
H -3.510 2.726 -2.102
H 3.705 -4.446 2.783
H 4.641 -3.895 0.738
H 0.908 1.998 -3.116
C -2.602 0.075 -1.547
H 1.876 0.540 -2.809
H -3.464 0.589 -1.971
C 1.675 1.560 -2.479
N -3.085 4.739 0.529
H -1.586 0.193 1.043
C -1.913 2.330 -0.633
H -0.866 -1.922 1.763
H -3.663 1.456 0.407
H 0.052 -3.012 -0.496
H -2.333 -0.727 -2.231
Cl -5.408 3.537 -0.213
C -0.528 0.032 0.837
H -0.215 -1.038 -2.321
H 3.481 1.418 -0.084

Structure: C[C@@H]([C@H]1C[C@@](N)(Cl)C1)[C@]1(P(C)C)CC[C@@H](O[C@H]2CCNC2)C1

19
C5H10NO2P
C -0.221 -1.872 1.113
H 1.123 2.566 -1.312
H 0.381 -2.763 0.907
C -0.675 -1.073 -0.065
H 1.529 0.359 0.914
O 0.302 -2.597 -1.383
H 1.663 2.033 1.469
P -0.437 1.746 0.332
H -2.011 0.080 1.098
O -0.515 -1.551 2.243
C -1.439 0.182 0.177
H 0.632 0.900 2.348
C 0.980 1.191 1.358
H 0.872 0.823 -1.546
N -0.444 -1.418 -1.283
H 0.367 -2.710 -2.333
C 0.381 1.767 -1.309
H -0.354 1.986 -2.083
H -2.133 0.353 -0.645

Structure: CP(C)C/C(C=O)=N/O

19
C5H10NO2P
H -0.496 0.071 -3.017
C 0.415 0.675 1.081
H -1.464 1.506 0.638
H -1.537 -0.016 1.546
O 0.427 -1.196 2.272
O 0.654 2.782 0.024
C -0.364 0.533 -2.039
H 2.237 1.863 0.888
H 0.678 -1.656 -0.448
C 1.170 1.867 0.624
N 1.146 -0.114 1.787
H -0.758 -2.530 0.119
C -1.021 0.516 0.748
H -0.691 1.569 -2.101
H 1.085 -1.672 2.784
C -0.364 -1.890 -0.668
H 0.697 0.513 -1.788
P -1.402 -0.387 -0.838
H -0.412 -2.435 -1.611

Structure: CP(C)C/C(C=O)=N\O